Computed forces (±0.009 eV/Å), one bond to hydrogen stretched or pressed. Atoms in the order of the SMILES, hydrogens last

molecule                     bond     relaxed length (Å)  length (Å)  force on H, away from its neighbour (eV/Å)  energy above the relaxed shape (eV)
COC/C=C/C=C\C=C\CN           C7–H20   1.083               1.192       -2.741                                      0.165
NC(=O)[C@H]1CCC=C[C@@H]1CCO  C10–H24  1.096               1.205       -2.540                                      0.155